A relaxed molecule, calculated positions (Å). Atoms in the order of the SMILES, hydrogens last

COC(=O)COB(O)O

| atom | x (Å) | y (Å) | z (Å) |
| --- | --- | --- | --- |
| C1 | 2.41 | -0.23 | -1.84 |
| O2 | 0.98 | -0.26 | -1.78 |
| C3 | 0.47 | -0.09 | -0.56 |
| O4 | 1.15 | 0.10 | 0.43 |
| C5 | -1.04 | -0.24 | -0.56 |
| O6 | -1.70 | 0.64 | 0.30 |
| B7 | -1.72 | 0.49 | 1.67 |
| O8 | -2.77 | 1.07 | 2.30 |
| O9 | -0.78 | -0.19 | 2.38 |
| H10 | 2.83 | -1.02 | -1.23 |
| H11 | 2.66 | -0.38 | -2.89 |
| H12 | 2.78 | 0.73 | -1.50 |
| H13 | -1.24 | -1.29 | -0.30 |
| H14 | -1.40 | -0.06 | -1.57 |
| H15 | -2.68 | 1.01 | 3.25 |
| H16 | 0.05 | -0.27 | 1.89 |